**Tautomeric equilibria (computed, gas phase, 298.15 K, ±0.3 kcal/mol)**

tautomer A: tautomer B; ΔH (A to B) (kcal/mol); ΔG (A to B) (kcal/mol)
N#CC1CCC1=O: N#CC1CC=C1O; 12.7; 13.2
N#CC1CCC1=O: N#CC1=C(O)CC1; 7.2; 7.6